Geometry of CC(C)[C@H]1O[C@H]1[N+](=O)[O-], C5H9NO3, calculated (gas phase, Å, at the energy minimum):

Rotational constants (GHz): 2.647, 1.191, 1.046

18
C5H9NO3
O 1.292 -0.712 -2.373
H 0.675 -1.437 2.332
H -0.018 2.112 -1.983
C 0.730 -0.440 1.898
O 1.436 1.354 -0.616
H -0.314 1.750 0.517
H 1.779 -0.157 1.819
C 0.359 1.235 -1.476
H 0.238 0.253 2.583
O -0.568 0.061 -3.197
H -1.964 -0.116 1.264
H -1.891 -0.810 -0.360
H 0.576 -1.112 -0.127
C 0.055 -0.418 0.532
H -1.516 -1.805 1.048
N 0.383 0.091 -2.428
C 0.165 0.959 -0.054
C -1.417 -0.809 0.622